Acidities, computed (gas phase, 298.15 K, from a machine-learned potential, ±0.4 kcal/mol)

CCCC(=N)O

ion formed	atom	deprotonation enthalpy (kcal/mol)
CCCC(=N)[O-]	O	349.2

COC(=O)CC(=N)O

ion formed	atom	deprotonation enthalpy (kcal/mol)
COC(=O)[CH-]C(=N)O	C	341.9
COC(=O)CC(=N)[O-]	O	343.1

COCC(=N)O

ion formed	atom	deprotonation enthalpy (kcal/mol)
COCC(=N)[O-]	O	348.1

CP(C)CC(=N)O

ion formed	atom	deprotonation enthalpy (kcal/mol)
CP(C)CC(=N)[O-]	O	348.5